Isomers, computed (isolated molecules, 298.15 K):

C11H19NO2 (±1 kJ/mol):

| isomer | relative enthalpy (kJ/mol) |
| --- | --- |
| COC(=O)[C@H]1CN[C@H]2CCC[C@]2(C)C1 | 18.2 |
| COC(=O)[C@H]1CN[C@@H]2CCC[C@@]2(C)C1 | 11.7 |
| COC(=O)[C@H]1CN[C@H]2CCC[C@@]2(C)C1 | 6.6 |
| COC(=O)[C@H]1CN[C@@H]2CCC[C@]2(C)C1 | 0.0 |

C9H10O2 (±2 kJ/mol):

| isomer | relative enthalpy (kJ/mol) |
| --- | --- |
| C#CCCC=C=COC(C)=O | 274.2 |
| C#C/C(=C\C=C)C(=O)CCO | 224.0 |
| C=CCOC(=O)/C=C/C#CC | 197.3 |
| CC(=O)c1ccc(C2CC2)o1 | 85.8 |
| C=COCOc1ccccc1 | 81.6 |
| CCOc1cccc(C=O)c1 | 0.0 |

C6H11FO2 (±1.7 kJ/mol):

| isomer | relative enthalpy (kJ/mol) |
| --- | --- |
| COC[C@H](O)/C=C/CF | 186.8 |
| CC(C)OC(=O)CCF | 17.2 |
| O=C(O)CCCCCF | 2.1 |
| CCC[C@H](CF)C(=O)O | 0.0 |